Calculated positions (Å), relaxed molecules. Atoms in no particular order

{"atoms": ["C", "C", "H", "H", "C", "C", "H", "C", "C", "H", "O", "C", "H", "C", "C", "H", "H", "H", "C", "H", "H", "C", "H", "H", "C", "S", "S", "C"],
 "positions": [[-2.047, -1.913, -1.526], [0.807, 1.179, 1.311], [-3.121, -0.471, -2.795], [-2.874, -2.432, -1.067], [-2.204, -0.892, -2.42], [1.657, -1.356, -1.912], [0.772, 0.464, 3.331], [-0.681, -2.206, -1.273], [2.177, -0.566, 0.292], [-1.835, 2.578, -0.294], [2.063, -0.3, -1.009], [-1.862, 1.886, 1.739], [2.063, -2.302, -1.563], [2.228, 0.728, 1.061], [0.062, 1.774, 0.294], [-2.895, 2.158, 1.905], [2.747, 0.563, 2.0], [2.764, 1.469, 0.468], [0.173, -1.406, -1.984], [2.105, -1.081, -2.863], [0.52, 1.951, -0.67], [-1.267, 2.123, 0.506], [-0.331, -2.963, -0.588], [-1.582, 1.109, 3.721], [0.202, 0.938, 2.544], [2.182, -2.04, 0.991], [-0.699, -0.288, -2.959], [-1.125, 1.296, 2.759]]}

Bonds of each atom but hydrogen, with their lengths:
C1: H4 1.079, C5 1.366, C8 1.420
C2: C14 1.512, C15 1.394, C25 1.394
C5: C1 1.366, H3 1.076, S27 1.709
C6: O11 1.448, H13 1.087, C19 1.487, H20 1.087
C8: C1 1.420, C19 1.369, H23 1.079
C9: O11 1.333, C14 1.506, S26 1.631
O11: C6 1.448, C9 1.333
C12: H16 1.081, C22 1.389, C28 1.390
C14: C2 1.512, C9 1.506, H17 1.085, H18 1.090
C15: C2 1.394, H21 1.082, C22 1.390
C19: C6 1.487, C8 1.369, S27 1.721
C22: H10 1.082, C12 1.389, C15 1.390
C25: C2 1.394, H7 1.081, C28 1.391
S26: C9 1.631
S27: C5 1.709, C19 1.721
C28: C12 1.390, H24 1.081, C25 1.391

Double bond: C9=S26
Aromatic bonds: C1:C5, C1:C8, C2:C15, C2:C25, C5:S27, C8:C19, C12:C22, C12:C28, C15:C22, C19:S27, C25:C28

SMILES: S=C(Cc1ccccc1)OCc1cccs1

Atoms in the order of the SMILES: S26, C9, C14, C2, C25, C28, C12, C22, C15, O11, C6, C19, C8, C1, C5, S27

{"atoms": ["C", "H", "N", "H", "C", "H", "H", "O", "C", "C", "C", "H", "H", "H", "H", "H", "H", "O", "O", "H", "C", "C"],
 "positions": [[0.589, -0.816, 0.719], [-1.509, 1.099, -1.107], [0.066, -3.15, 0.319], [0.118, 0.02, 2.663], [-0.892, 1.065, 1.02], [-1.802, 0.509, 1.251], [1.174, 1.032, 1.657], [0.352, 1.961, -0.793], [0.558, 2.095, -2.19], [0.021, -0.387, -0.634], [0.317, 0.361, 1.651], [-0.469, -3.979, 0.51], [0.939, 1.175, -2.635], [-1.017, 2.094, 1.348], [0.321, -2.951, -0.635], [1.647, -1.047, 0.588], [-0.375, 2.368, -2.69], [-0.691, -2.195, 2.231], [0.089, -1.022, -1.661], [1.285, 2.892, -2.32], [-0.629, 0.99, -0.469], [-0.095, -2.111, 1.177]]}

Bonds of each atom but hydrogen, with their lengths:
C1: C10 1.529, C11 1.526, H16 1.091, C22 1.534
N3: H12 1.005, H15 1.007, C22 1.357
C5: H6 1.091, C11 1.535, H14 1.087, C21 1.514
O8: C9 1.418, C21 1.418
C9: O8 1.418, H13 1.091, H17 1.093, H20 1.087
C10: C1 1.529, O19 1.209, C21 1.532
C11: C1 1.526, H4 1.086, C5 1.535, H7 1.088
O18: C22 1.214
O19: C10 1.209
C21: H2 1.092, C5 1.514, O8 1.418, C10 1.532
C22: C1 1.534, N3 1.357, O18 1.214

Double bonds: C10=O19, O18=C22

C1 [C@@H]: H16, C22, C10 clockwise seen from C11

SMILES: CO[C@@H]1CC[C@@H](C(N)=O)C1=O

Atoms in the order of the SMILES: C9, O8, C21, C5, C11, C1, C22, N3, O18, C10, O19

{"atoms": ["H", "S", "C", "H", "H", "C", "C", "C", "H", "S", "H", "C", "C", "H", "C", "C", "H", "H"],
 "positions": [[0.14, -0.903, 4.135], [1.179, -0.952, -3.338], [-0.107, 0.286, 0.825], [-0.629, -2.446, -2.743], [-1.479, -1.445, -0.781], [-0.103, 0.993, 3.042], [-0.196, 1.359, 1.676], [-0.169, -1.537, -2.381], [0.173, 1.369, -2.426], [0.082, -1.179, 1.715], [-0.352, 2.369, 1.327], [0.051, -0.355, 3.213], [-0.14, 0.272, -0.643], [1.368, -2.101, -3.994], [0.281, 1.334, -1.352], [-0.654, -0.949, -1.277], [0.716, 2.193, -0.862], [-0.159, 1.693, 3.863]]}

Bonds of each atom but hydrogen, with their lengths:
S2: C8 1.754, H14 1.337
C3: C7 1.372, S10 1.725, C13 1.468
C6: C7 1.417, C12 1.368, H18 1.080
C7: C3 1.372, C6 1.417, H11 1.080
C8: S2 1.754, H4 1.081, C16 1.342
S10: C3 1.725, C12 1.710
C12: H1 1.076, C6 1.368, S10 1.710
C13: C3 1.468, C15 1.345, C16 1.469
C15: H9 1.080, C13 1.345, H17 1.080
C16: H5 1.083, C8 1.342, C13 1.469

Double bonds: C8=C16, C13=C15
Aromatic bonds: C3:C7, C3:S10, C6:C7, C6:C12, S10:C12

C16=C8 Z: C13 and S2 on the same side

SMILES: C=C(/C=C\S)c1cccs1

Atoms in the order of the SMILES: C15, C13, C16, C8, S2, C3, C7, C6, C12, S10

{"atoms": ["H", "H", "N", "C", "C", "C", "C", "C", "O", "H", "O", "C", "H", "C", "H", "C", "H", "H", "H", "C", "H", "H", "H", "H", "H", "C", "C", "H", "H", "H", "H"],
 "positions": [[0.48, -1.864, 2.377], [0.184, -0.505, -1.878], [-0.709, 1.816, -2.567], [-2.075, -2.127, -0.644], [1.976, 0.628, -1.868], [2.495, 0.026, -2.938], [0.645, 0.274, -1.266], [0.115, 0.104, 3.077], [1.136, 0.102, 3.73], [-1.836, 0.997, 3.169], [-0.567, 2.156, -0.34], [-0.291, -1.103, 2.255], [-0.262, -2.865, 0.095], [-0.498, -0.78, 0.768], [-1.172, 2.7, -2.683], [-0.261, 1.505, -1.322], [-0.725, 1.776, 2.052], [1.167, 0.6, 0.783], [-0.507, 2.008, 3.803], [0.799, -0.222, 0.168], [-0.266, 1.406, -3.368], [-1.226, -1.494, 2.663], [2.529, 1.417, -1.371], [-2.766, -1.296, -0.715], [1.564, -1.002, 0.185], [-0.937, -2.016, 0.041], [-0.798, 1.301, 3.033], [1.967, -0.775, -3.441], [-2.345, -3.045, -1.143], [3.463, 0.306, -3.327], [-1.28, -0.025, 0.673]]}

Bonds of each atom but hydrogen, with their lengths:
N3: H15 1.005, C16 1.359, H21 1.003
C4: H24 1.083, C26 1.333, H29 1.079
C5: C6 1.333, C7 1.503, H23 1.084
C6: C5 1.333, H28 1.083, H30 1.080
C7: H2 1.093, C5 1.503, C16 1.529, C20 1.525
C8: O9 1.212, C12 1.516, C27 1.506
O9: C8 1.212
O11: C16 1.217
C12: H1 1.090, C8 1.516, C14 1.536, H22 1.093
C14: C12 1.536, C20 1.534, C26 1.500, H31 1.091
C16: N3 1.359, C7 1.529, O11 1.217
C20: C7 1.525, C14 1.534, H18 1.091, H25 1.093
C26: C4 1.333, H13 1.086, C14 1.500
C27: C8 1.506, H10 1.090, H17 1.092, H19 1.085

Double bonds: C4=C26, C5=C6, C8=O9, O11=C16

C14 [C@@H]: H31, C12, C20 clockwise seen from C26
C7 [C@H]: H2, C5, C16 anticlockwise seen from C20

SMILES: C=C[C@@H](CC(C)=O)C[C@H](C=C)C(N)=O

Atoms in the order of the SMILES: C4, C26, C14, C12, C8, C27, O9, C20, C7, C5, C6, C16, N3, O11

{"atoms": ["C", "C", "H", "H", "H", "H", "H", "C", "N", "H", "C", "C", "N", "C", "O"],
 "positions": [[0.706, 0.477, 2.002], [-0.368, -0.011, -0.149], [1.56, 0.939, 0.125], [-2.238, -0.871, -1.474], [-0.122, 0.055, 2.558], [-1.887, 0.308, -2.749], [2.659, 1.437, 2.186], [-1.457, -0.485, -2.136], [-0.706, -2.43, -3.725], [-1.217, -0.457, 0.38], [0.721, 0.512, 0.662], [1.829, 1.018, 2.781], [-0.314, 0.056, -1.42], [-1.028, -1.565, -3.031], [1.863, 1.016, 3.991]]}

Bonds of each atom but hydrogen, with their lengths:
C1: H5 1.083, C11 1.341, C12 1.470
C2: H10 1.095, C11 1.455, N13 1.274
C8: H4 1.094, H6 1.091, N13 1.453, C14 1.467
N9: C14 1.155
C11: C1 1.341, C2 1.455, H3 1.084
C12: C1 1.470, H7 1.104, O15 1.210
N13: C2 1.274, C8 1.453
C14: C8 1.467, N9 1.155
O15: C12 1.210

Double bonds: C1=C11, C2=N13, C12=O15
Triple bond: N9#C14

N13=C2 E: C8 and C11 on opposite sides
C11=C1 E: C2 and C12 on opposite sides

SMILES: N#CC/N=C/C=C/C=O

Atoms in the order of the SMILES: N9, C14, C8, N13, C2, C11, C1, C12, O15

{"atoms": ["H", "H", "C", "H", "H", "F", "C", "H", "C", "C", "F", "H", "C", "H", "H", "C", "O", "C", "C", "C", "O", "H", "F", "H", "H", "H", "H"],
 "positions": [[-4.031, 1.184, 1.22], [0.369, 0.22, 1.907], [3.334, -0.2, -1.078], [-0.4, -0.566, -1.932], [-0.222, 1.833, -0.061], [4.045, -0.264, 0.059], [0.221, 1.091, -0.726], [-3.039, 1.545, -0.281], [0.828, -0.445, 1.174], [-3.102, 1.051, 0.68], [3.546, 1.026, -1.58], [0.302, -2.157, -0.01], [-0.191, -1.468, 0.677], [-0.56, -2.06, 1.517], [-2.652, -0.806, 1.714], [-2.282, -0.129, 0.948], [2.046, -0.469, -0.898], [1.344, 0.412, 0.034], [-0.84, 0.09, -1.179], [-1.366, -0.799, -0.047], [-1.921, 1.152, 1.483], [-1.659, 0.614, -1.672], [3.84, -1.082, -1.924], [0.64, 1.613, -1.587], [-1.973, -1.591, -0.499], [2.053, 1.151, 0.402], [1.668, -0.945, 1.656]]}

Bonds of each atom but hydrogen, with their lengths:
C3: F6 1.343, F11 1.342, O17 1.328, F23 1.323
F6: C3 1.343
C7: H5 1.090, C18 1.516, C19 1.527, H24 1.091
C9: H2 1.091, C13 1.527, C18 1.517, H27 1.090
C10: H1 1.083, H8 1.082, C16 1.462, O21 1.432
F11: C3 1.342
C13: C9 1.527, H12 1.091, H14 1.092, C20 1.534
C16: C10 1.462, H15 1.087, C20 1.509, O21 1.434
O17: C3 1.328, C18 1.462
C18: C7 1.516, C9 1.517, O17 1.462, H26 1.088
C19: H4 1.091, C7 1.527, C20 1.532, H22 1.090
C20: C13 1.534, C16 1.509, C19 1.532, H25 1.095
O21: C10 1.432, C16 1.434
F23: C3 1.323

C20 [C@H]: H25, C16, C13 anticlockwise seen from C19

SMILES: FC(F)(F)O[C@H]1CC[C@H]([C@@H]2CO2)CC1

Atoms in the order of the SMILES: F11, C3, F6, F23, O17, C18, C7, C19, C20, C16, C10, O21, C13, C9

{"atoms": ["C", "H", "C", "H", "C", "H", "C", "C", "N", "H", "H", "N", "H", "O", "C", "C", "N", "C", "H", "H", "H", "C", "C"],
 "positions": [[1.672, 0.254, -3.096], [-0.02, 0.419, -4.405], [-0.362, 0.141, 2.796], [-2.293, 1.073, 0.102], [0.318, 0.195, -3.403], [-2.055, -1.274, -0.511], [-1.624, 0.43, 0.663], [-0.603, -0.16, -2.422], [1.048, -0.272, 5.668], [-1.692, 1.768, 2.279], [3.153, -0.006, -1.563], [0.376, 0.177, 4.888], [-0.739, -1.517, 0.649], [0.351, -0.8, 2.535], [-1.18, -0.812, -0.049], [2.1, -0.044, -1.806], [-0.402, 0.744, 4.092], [-0.182, -0.457, -1.129], [2.39, 0.524, -3.858], [1.506, -0.623, 0.18], [-1.656, -0.215, -2.668], [1.178, -0.393, -0.826], [-1.281, 0.848, 1.889]]}

Bonds of each atom but hydrogen, with their lengths:
C1: C5 1.390, C16 1.391, H19 1.081
C3: O14 1.209, N17 1.430, C23 1.472
C5: C1 1.390, H2 1.081, C8 1.392
C7: H4 1.084, C15 1.499, C23 1.340
C8: C5 1.392, C18 1.392, H21 1.083
N9: N12 1.123
N12: N9 1.123, N17 1.249
O14: C3 1.209
C15: H6 1.092, C7 1.499, H13 1.086, C18 1.513
C16: C1 1.391, H11 1.081, C22 1.390
N17: C3 1.430, N12 1.249
C18: C8 1.392, C15 1.513, C22 1.395
C22: C16 1.390, C18 1.395, H20 1.083
C23: C3 1.472, C7 1.340, H10 1.080

Double bonds: C3=O14, C7=C23, N9=N12, N12=N17
Aromatic bonds: C1:C5, C1:C16, C5:C8, C8:C18, C16:C22, C18:C22

C23=C7 Z: C3 and C15 on the same side

SMILES: [N-]=[N+]=NC(=O)/C=C\Cc1ccccc1

Atoms in the order of the SMILES: N9, N12, N17, C3, O14, C23, C7, C15, C18, C8, C5, C1, C16, C22

{"atoms": ["H", "C", "H", "H", "O", "O", "H", "C", "C", "H", "H", "H", "H", "H", "H", "O", "N", "C", "H", "C"],
 "positions": [[-1.543, -1.898, 0.959], [-0.462, -2.072, 0.952], [-0.1, -1.966, 1.979], [0.339, -0.089, -2.258], [0.812, -1.41, -0.935], [-0.007, 0.743, -2.607], [-1.241, 1.609, 1.242], [-0.631, 0.758, 1.544], [0.204, -1.028, 0.067], [1.81, 0.812, -0.675], [0.043, 1.075, 2.34], [0.327, -3.204, -0.345], [0.653, 2.588, -2.026], [-0.883, 2.081, -1.321], [1.06, 2.102, 0.277], [-0.177, -3.35, 0.469], [0.114, 0.27, 0.4], [0.114, 1.733, -1.611], [-1.294, -0.008, 1.929], [0.859, 1.255, -0.38]]}

Bonds of each atom but hydrogen, with their lengths:
C2: H1 1.095, H3 1.094, C9 1.522, O16 1.396
O5: C9 1.233
O6: H4 0.966, C18 1.410
C8: H7 1.090, H11 1.090, N17 1.450, H19 1.084
C9: C2 1.522, O5 1.233, N17 1.343
O16: C2 1.396, H12 0.968
N17: C8 1.450, C9 1.343, C20 1.461
C18: O6 1.410, H13 1.093, H14 1.095, C20 1.516
C20: H10 1.090, H15 1.091, N17 1.461, C18 1.516

Double bond: O5=C9

SMILES: CN(CCO)C(=O)CO

Atoms in the order of the SMILES: C8, N17, C20, C18, O6, C9, O5, C2, O16